Computed isomers (gas phase, 298.15 K)

C11H15NO4 (±0.03 eV)

isomer	relative enthalpy (eV)
CC(=O)O[C@@H](O)[C@H](O)Cc1ccc(N)cc1	0.000
CO[C@@](O)(CC(=O)O)Cc1ccc(N)cc1	0.042
Nc1ccc(COC(=O)OCCCO)cc1	0.375
CO[C@@](O)(COC(C)=O)c1ccc(N)cc1	0.497

C4H7ClO (±0.007 eV)

isomer	relative enthalpy (eV)
CC[C@@H]1O[C@H]1Cl	0.000
CC[C@@H]1O[C@@H]1Cl	0.012